**Electron affinities of radicals (computed, gas phase, 298.15 K, ±2 kJ/mol)**

radical: anion | electron affinity (kJ/mol)
- COC(=O)c1coc2c([NH])cccc12: COC(=O)c1coc2c([NH-])cccc12 | 187